Computed isomers of C10H13N (gas phase, 298.15 K, machine-learned potential, ±0.2 kcal/mol)

isomer              relative enthalpy (kcal/mol)
CC/C(C)=C/c1ccncc1  0.0
CC/C(C)=C\c1ccncc1  0.1